Calculated positions (Å) and forces (eV/Å, ±0.009), distorted molecules. Atoms in the order of the SMILES, hydrogens last

## COCCC(=O)[C@@H](O)CCl

Energy above the relaxed shape: 3.207 eV

21
positions, forces
C 0.969 -2.395 -0.967 0.176 4.019 -1.276
O 1.020 -1.035 -0.154 0.937 -2.773 -2.025
C 0.319 -1.143 1.062 0.869 -7.756 -1.132
C 0.368 0.038 1.756 -6.465 5.354 2.195
C -0.683 0.922 0.963 -5.976 1.203 2.973
O -1.981 1.026 1.415 7.101 -0.626 -2.760
C -0.149 1.828 -0.208 -2.714 -1.232 1.823
O 1.147 1.497 -0.473 0.539 -2.513 -2.286
C -1.240 1.832 -1.334 3.962 -0.402 -1.397
Cl -1.312 0.154 -2.101 -0.259 1.003 0.494
H 1.486 -3.104 -0.369 -0.161 -0.832 0.472
H -0.098 -2.505 -1.257 0.792 -0.505 0.628
H 1.561 -2.210 -1.953 -0.958 -0.099 1.960
H -0.644 -1.679 0.775 0.341 1.468 0.931
H 0.782 -1.911 1.788 -0.014 0.358 -1.352
H -0.140 0.025 2.781 1.037 -0.423 -1.302
H 1.178 0.659 1.737 2.825 0.593 0.091
H -0.216 2.782 0.341 0.328 0.223 -0.677
H 1.169 0.457 -0.819 -0.237 3.311 1.531
H -2.173 2.169 -1.028 -1.610 0.098 0.728
H -0.829 2.482 -2.137 -0.515 -0.470 0.381

## COc1ccc(COCBr)cc1

Energy above the relaxed shape: 1.214 eV

23
positions, forces
C 3.349 0.680 -1.864 3.388 -0.545 -0.337
O 2.399 -0.253 -2.062 -2.351 -1.596 -0.183
C 1.243 -0.117 -1.342 -0.263 0.716 -0.246
C 0.251 -1.088 -1.638 -2.531 2.488 4.068
C -0.987 -1.043 -0.885 4.483 3.733 0.130
C -1.162 0.049 0.055 -1.826 -2.598 -0.704
C -2.435 0.140 0.858 -1.860 -0.683 -4.348
O -2.619 -0.873 1.745 -2.092 -1.763 0.368
C -1.690 -1.013 2.665 2.888 0.513 0.059
Br -1.569 0.515 3.879 -0.135 0.519 0.689
C -0.226 0.973 0.278 3.119 0.083 -2.295
C 1.012 0.970 -0.467 -2.620 -2.716 0.170
H 3.082 1.651 -2.162 -0.540 1.376 -0.484
H 4.229 0.330 -2.482 -0.856 0.622 0.657
H 3.670 0.694 -0.836 0.217 0.163 0.568
H 0.408 -1.838 -2.300 0.665 -1.983 -1.963
H -1.748 -1.690 -1.043 -2.116 -2.045 -0.510
H -3.356 0.068 0.140 1.625 -0.027 1.099
H -2.565 1.062 1.303 0.175 2.088 1.193
H -0.673 -0.968 2.223 -0.467 -0.406 0.330
H -1.828 -1.871 3.274 -0.352 -0.637 0.381
H -0.431 1.746 0.939 -0.135 1.328 1.200
H 1.694 1.706 -0.248 1.584 1.372 0.162

## N#CC[C@@](N)(C#N)Oc1ccccc1

Energy above the relaxed shape: 0.687 eV

23
positions, forces
N 3.309 0.015 -2.492 0.011 0.016 -0.008
C 2.714 -0.831 -1.977 -0.021 -0.026 0.020
C 1.898 -1.869 -1.350 0.032 0.024 -0.003
C 0.584 -1.261 -0.847 -0.011 -0.005 -0.031
N -0.101 -0.611 -1.912 -0.020 0.012 0.017
C -0.279 -2.361 -0.347 -0.052 -0.067 0.034
N -0.926 -3.227 0.063 0.043 0.055 -0.023
O 0.982 -0.440 0.257 -0.017 0.038 0.024
C 0.009 0.409 0.762 0.060 -0.043 -0.034
C 0.023 1.741 0.369 -0.368 -0.037 0.317
C -0.920 2.616 0.897 -1.906 0.505 1.430
C -1.954 2.239 1.856 7.681 -7.147 -4.293
C -1.865 0.823 2.197 -1.017 2.210 0.205
C -0.922 -0.061 1.680 -0.103 0.475 -0.060
H 1.682 -2.646 -2.079 -0.008 -0.013 -0.010
H 2.436 -2.299 -0.509 0.001 -0.001 0.003
H -0.995 -0.242 -1.615 0.020 -0.005 -0.009
H 0.460 0.140 -2.295 -0.002 -0.001 -0.003
H 0.778 2.078 -0.327 -0.030 0.052 0.010
H -0.911 3.655 0.600 0.182 0.047 -0.163
H -2.598 2.839 2.216 -4.446 4.147 2.491
H -2.591 0.466 2.913 0.028 -0.242 0.048
H -0.901 -1.095 1.987 -0.051 0.006 0.036

## CC(=O)N/C=C/C=C\C=C/[S@@](C)=O

Energy above the relaxed shape: 9.360 eV

26
positions, forces
C -2.681 1.422 -4.885 9.172 15.384 -3.604
C -1.151 1.569 -4.104 -4.898 0.726 1.117
O -0.344 2.429 -4.263 0.013 -0.973 -0.419
N -1.331 0.849 -2.730 -0.861 7.313 -7.176
C -0.196 0.751 -2.249 10.335 2.801 8.777
C 0.005 0.183 -0.966 -3.090 -1.817 -2.308
C 1.059 0.463 -0.128 6.598 -0.684 3.830
C 1.469 -0.211 1.103 1.308 1.285 -1.032
C 0.610 -1.150 1.611 -4.024 -5.040 2.659
C 0.670 -1.859 2.852 -0.545 -1.376 -2.529
S 2.063 -1.626 3.875 1.103 -1.909 -1.348
C 1.137 -0.762 4.925 -2.570 3.675 8.581
O 2.395 -2.936 4.493 0.021 0.324 -0.146
H -2.353 1.684 -5.900 -0.693 -0.810 -0.018
H -3.170 2.301 -4.533 -0.792 0.018 0.662
H -2.892 0.620 -4.678 -5.019 -14.667 3.315
H -1.819 0.103 -2.826 -4.411 -6.053 -0.494
H 0.677 1.777 -2.371 -2.899 -3.337 -0.308
H -0.863 -0.643 -0.696 2.362 2.189 -0.208
H 2.092 1.037 -0.274 -2.896 -0.285 -1.316
H 2.576 -0.168 1.728 -3.295 0.632 -2.250
H -0.347 -1.562 1.026 2.208 1.459 0.955
H 0.061 -2.862 3.182 1.276 2.801 -1.056
H 1.726 -0.373 5.886 0.021 -1.609 -1.491
H 0.877 0.273 4.811 -0.225 0.595 -2.068
H 0.179 -1.078 5.567 1.802 -0.642 -2.126